## Computed bonds broken and formed (isolated molecules, 298.15 K, bond dissociation enthalpies in kJ/mol, ±3 kJ/mol)

CC(=O)NCNC(=O)c1cccc(OC(C)=O)c1 + water (O) -> CC(=O)Oc1cccc(O)c1 + CC(=O)NCNC=O: ΔH 60 kJ/mol
  broken: C-C in CC(=O)NCNC(=O)c1cccc(OC(C)=O)c1 428, O-H in water (O) 496
  formed: C-O in CC(=O)Oc1cccc(O)c1 467, C-H in CC(=O)NCNC=O 397